Enthalpies of isomers (computed, gas phase, 298.15 K)

C6H12N2O3 (±0.9 kJ/mol)

{"isomer": "CO[C@H]1C[C@H](C(=O)O)NCN1", "relative_enthalpy_kj_per_mol": 0}
{"isomer": "CO[C@H]1C[C@@H](C(=O)O)NCN1", "relative_enthalpy_kj_per_mol": 0}

C11H12O2 (±2 kJ/mol)

{"isomer": "C=CCOC(=O)c1cccc(C)c1", "relative_enthalpy_kj_per_mol": 0}
{"isomer": "O=C(/C=C/Cc1ccccc1)CO", "relative_enthalpy_kj_per_mol": 39}
{"isomer": "O=C(CO)c1cccc(C2CC2)c1", "relative_enthalpy_kj_per_mol": 63}

C13H19NO (±3 kJ/mol)

{"isomer": "CC(C)CNC(=O)CCc1ccccc1", "relative_enthalpy_kj_per_mol": 0}
{"isomer": "CC(=O)N[C@H](C)CCCc1ccccc1", "relative_enthalpy_kj_per_mol": 4}
{"isomer": "CC(C)[C@H](CC=O)Cc1ccc(N)cc1", "relative_enthalpy_kj_per_mol": 73}
{"isomer": "Cc1ccc([C@](N)(O)CC2CCC2)cc1", "relative_enthalpy_kj_per_mol": 118}
{"isomer": "N[C@](O)(Cc1ccccc1)CC1CCC1", "relative_enthalpy_kj_per_mol": 120}
{"isomer": "COc1ccc([C@H](N)CC2CCC2)cc1", "relative_enthalpy_kj_per_mol": 190}

C5H12N2O2S (±1.9 kJ/mol)

{"isomer": "COCNC(=O)NCSC", "relative_enthalpy_kj_per_mol": 0}
{"isomer": "C[S@](=O)C[C@H](CN)C(N)=O", "relative_enthalpy_kj_per_mol": 11}
{"isomer": "CSCOC(=O)[C@H](N)CN", "relative_enthalpy_kj_per_mol": 13}
{"isomer": "CS(=O)(=O)C/N=C/CCN", "relative_enthalpy_kj_per_mol": 95}